Vibrations of CO[C@]1(NC(=O)[C@H]2CCC[C@H]3CC[C@@H]32)CCCNC1, C15H26N2O2, computed (isolated molecules, harmonic)

Frequencies (harmonic, cm-1): 4, 33, 48, 72, 107, 116, 142, 167, 177, 185, 204, 226, 250, 296, 302, 323, 333, 335, 389, 399, 425, 439, 458, 471, 496, 509, 532, 555, 626, 655, 696, 731, 757, 789, 801, 827, 847, 855, 875, 886, 887, 905, 927, 946, 971, 987, 989, 997, 1010, 1017, 1038, 1056, 1090, 1105, 1115, 1122, 1132, 1143, 1148, 1161, 1173, 1177, 1185, 1194, 1213, 1216, 1217, 1233, 1242, 1248, 1256, 1260, 1283, 1289, 1295, 1312, 1318, 1345, 1348, 1357, 1362, 1366, 1380, 1384, 1390, 1400, 1403, 1416, 1474, 1480, 1482, 1485, 1486, 1493, 1494, 1503, 1507, 1508, 1511, 1513, 1519, 1527, 1739, 3006, 3016, 3020, 3025, 3027, 3031, 3034, 3044, 3048, 3049, 3052, 3059, 3062, 3076, 3078, 3087, 3093, 3098, 3106, 3110, 3111, 3118, 3127, 3139, 3510, 3609
Zero-point energy: 1064 kJ/mol
Entropy at 298.15 K (vibrations below 60 cm^-1 counted as 60): 567.7 J/(mol K)
Rotational constants (GHz): 0.784, 0.204, 0.179